# Tautomers, calculated (isolated molecules, 298.15 K, ±0.2 to 0.6 kcal/mol)

tautomer A	tautomer B	ΔH (A to B) (kcal/mol)	ΔG (A to B) (kcal/mol)
NC(O)=CCF	N=C(O)CCF	-9.4	-9.4
NC(=O)CCF	N=C(O)CCF	12.2	12.4
NC(O)=CF	N=C(O)CF	-14.6	-14.3
NC(=O)CF	N=C(O)CF	12.3	12.7
NC(O)=CO	N=C(O)CO	-11.9	-11.8
NC(O)C=O	N=C(O)CO	-4.5	-4.4
NC(=O)CO	N=C(O)CO	12.9	13.6
NC(O)=COC(F)(F)F	N=C(O)COC(F)(F)F	-11.5	-11.3
NC(=O)COC(F)(F)F	N=C(O)COC(F)(F)F	12.2	12.7
NC(=O)C[SiH3]	N=C(O)C[SiH3]	11.3	11.7
NC(O)=C[SiH3]	N=C(O)C[SiH3]	-7.2	-7.4
NC(=O)Cc1ccc(C(F)(F)F)cc1	N=C(O)Cc1ccc(C(F)(F)F)cc1	11.0	11.5
NC(O)=Cc1ccc(C(F)(F)F)cc1	N=C(O)Cc1ccc(C(F)(F)F)cc1	-8.0	-8.1
NC(=O)Cc1ccc(N)cc1	N=C(O)Cc1ccc(N)cc1	11.1	11.6
NC(O)=Cc1ccc(N)cc1	N=C(O)Cc1ccc(N)cc1	-10.0	-9.9
N=C(O)C=C1C=CNC=C1	N=C(O)Cc1ccncc1	-15.0	-15.2
NC(=O)C=C1C=CNC=C1	N=C(O)Cc1ccncc1	-2.2	-2.1
NC(=O)Cc1ccncc1	N=C(O)Cc1ccncc1	10.3	10.7
NC(O)=Cc1ccncc1	N=C(O)Cc1ccncc1	-7.6	-7.8